**Heats of reaction, calculated (gas phase, 298.15 K, ±0.8 kcal/mol)**

{"reaction": "CC(=O)C(c1ccccc1)P(C)C + C#N ⇌ CP(C)C(c1ccccc1)C(C)(O)C#N", "reaction_enthalpy_kcal_per_mol": -11.2, "gibbs_energy_of_reaction_kcal_per_mol": 1.0}
{"reaction": "CC(=O)C(c1ccccc1)P(C)C + O[N+](=O)[O-] ⇌ CC(=O)C(c1cccc([N+](=O)[O-])c1)P(C)C + O", "reaction_enthalpy_kcal_per_mol": -31.1, "gibbs_energy_of_reaction_kcal_per_mol": -29.5}
{"reaction": "CC(=O)C(c1ccccc1)P(C)C + O ⇌ CP(C)C(c1ccccc1)C(C)(O)O", "reaction_enthalpy_kcal_per_mol": -6.5, "gibbs_energy_of_reaction_kcal_per_mol": 6.1}
{"reaction": "CC(=O)C(c1ccccc1)P(C)C + O[N+](=O)[O-] ⇌ CC(=O)C(c1ccc([N+](=O)[O-])cc1)P(C)C + O", "reaction_enthalpy_kcal_per_mol": -31.0, "gibbs_energy_of_reaction_kcal_per_mol": -29.5}
{"reaction": "CC(=O)C(c1ccccc1)P(C)C + ClCl ⇌ CC(=O)C(c1ccc(Cl)cc1)P(C)C + Cl", "reaction_enthalpy_kcal_per_mol": -29.6, "gibbs_energy_of_reaction_kcal_per_mol": -29.0}
{"reaction": "CC(=O)C(c1ccccc1)P(C)C + CO ⇌ COC(C)(O)C(c1ccccc1)P(C)C", "reaction_enthalpy_kcal_per_mol": -10.1, "gibbs_energy_of_reaction_kcal_per_mol": 3.9}
{"reaction": "CC(=O)C(c1ccccc1)P(C)C + ClCl ⇌ CC(=O)C(c1ccccc1)P(C)CCl + Cl", "reaction_enthalpy_kcal_per_mol": -28.4, "gibbs_energy_of_reaction_kcal_per_mol": -28.1}
{"reaction": "CC(=O)C(c1ccccc1)P(C)C + ClCl ⇌ CC(=O)C(Cl)(c1ccccc1)P(C)C + Cl", "reaction_enthalpy_kcal_per_mol": -27.6, "gibbs_energy_of_reaction_kcal_per_mol": -27.0}
{"reaction": "CSc1cc(S(C)(=O)=O)ccc1N + ClCl ⇌ CSc1cc(S(C)(=O)=O)cc(Cl)c1N + Cl", "reaction_enthalpy_kcal_per_mol": -29.5, "gibbs_energy_of_reaction_kcal_per_mol": -28.9}
{"reaction": "CSc1cc(S(C)(=O)=O)ccc1N + ClCl ⇌ CS(=O)(=O)c1ccc(N)c(SCCl)c1 + Cl", "reaction_enthalpy_kcal_per_mol": -26.9, "gibbs_energy_of_reaction_kcal_per_mol": -25.8}
{"reaction": "CSc1cc(S(C)(=O)=O)ccc1N + ClCl ⇌ CSc1cc(S(C)(=O)=O)c(Cl)cc1N + Cl", "reaction_enthalpy_kcal_per_mol": -25.6, "gibbs_energy_of_reaction_kcal_per_mol": -24.9}
{"reaction": "CSc1cc(S(C)(=O)=O)ccc1N + ClCl ⇌ CSc1cc(S(=O)(=O)CCl)ccc1N + Cl", "reaction_enthalpy_kcal_per_mol": -23.6, "gibbs_energy_of_reaction_kcal_per_mol": -22.8}
{"reaction": "CSc1cc(S(C)(=O)=O)ccc1N + O[N+](=O)[O-] ⇌ CSc1cc(S(C)(=O)=O)c([N+](=O)[O-])cc1N + O", "reaction_enthalpy_kcal_per_mol": -23.0, "gibbs_energy_of_reaction_kcal_per_mol": -21.4}
{"reaction": "CSc1cc(S(C)(=O)=O)ccc1N + OO ⇌ CS(=O)c1cc(S(C)(=O)=O)ccc1N + O", "reaction_enthalpy_kcal_per_mol": -52.1, "gibbs_energy_of_reaction_kcal_per_mol": -50.1}
{"reaction": "CSc1cc(S(C)(=O)=O)ccc1N + O[N+](=O)[O-] ⇌ CSc1cc(S(C)(=O)=O)cc([N+](=O)[O-])c1N + O", "reaction_enthalpy_kcal_per_mol": -29.7, "gibbs_energy_of_reaction_kcal_per_mol": -28.1}